Computed effects of one substituent (gas phase, 298.15 K, ±0.5 kcal/mol)

Bond dissociation enthalpy:

substituent: molecule; product; bond dissociation enthalpy (kcal/mol)
amino: COCOc1cccc(N)c1; COCOc1[c]ccc(N)c1 + [H]; 114.3
fluoro: COCOc1cccc(F)c1; COCOc1[c]ccc(F)c1 + [H]; 114.2
ethyl: CCc1cccc(OCOC)c1; CCc1cc[c]c(OCOC)c1 + [H]; 113.5
dimethylamino: COCOc1cccc(N(C)C)c1; COCOc1[c]ccc(N(C)C)c1 + [H]; 114.4
methoxycarbonyl: COCOc1cccc(C(=O)OC)c1; COCOc1[c]ccc(C(=O)OC)c1 + [H]; 113.4
cyano: COCOc1cccc(C#N)c1; COCOc1[c]ccc(C#N)c1 + [H]; 113.7
tert-butyl: COCOc1cccc(C(C)(C)C)c1; COCOc1[c]ccc(C(C)(C)C)c1 + [H]; 113.7
methoxy: COCOc1cccc(OC)c1; COCOc1[c]ccc(OC)c1 + [H]; 114.3
formyl: COCOc1cccc(C=O)c1; COCOc1[c]ccc(C=O)c1 + [H]; 113.7
methylsulfonyl: COCOc1cccc(S(C)(=O)=O)c1; COCOc1[c]ccc(S(C)(=O)=O)c1 + [H]; 113.8
hydroxymethyl: COCOc1cccc(CO)c1; COCOc1[c]ccc(CO)c1 + [H]; 113.5
carbamoyl: COCOc1cccc(C(N)=O)c1; COCOc1[c]ccc(C(N)=O)c1 + [H]; 113.7
mercapto: COCOc1cccc(S)c1; COCOc1[c]ccc(S)c1 + [H]; 114.0
vinyl: C=Cc1cccc(OCOC)c1; C=Cc1cc[c]c(OCOC)c1 + [H]; 113.8
H: COCOc1ccccc1; COCOc1[c]cccc1 + [H]; 113.2
bromo: COCOc1cccc(Br)c1; COCOc1[c]ccc(Br)c1 + [H]; 113.9
methyl: COCOc1cccc(C)c1; COCOc1[c]ccc(C)c1 + [H]; 113.5
trifluoromethyl: COCOc1cccc(C(F)(F)F)c1; COCOc1[c]ccc(C(F)(F)F)c1 + [H]; 113.7
acetamido: COCOc1cccc(NC(C)=O)c1; COCOc1[c]ccc(NC(C)=O)c1 + [H]; 114.1
chloro: COCOc1cccc(Cl)c1; COCOc1[c]ccc(Cl)c1 + [H]; 114.0
cyclopropyl: COCOc1cccc(C2CC2)c1; COCOc1[c]ccc(C2CC2)c1 + [H]; 113.6
carboxy: COCOc1cccc(C(=O)O)c1; COCOc1[c]ccc(C(=O)O)c1 + [H]; 113.5
acetyl: COCOc1cccc(C(C)=O)c1; COCOc1[c]ccc(C(C)=O)c1 + [H]; 113.5
methylthio: COCOc1cccc(SC)c1; COCOc1[c]ccc(SC)c1 + [H]; 114.1
aminomethyl: COCOc1cccc(CN)c1; COCOc1[c]ccc(CN)c1 + [H]; 113.6
isopropyl: COCOc1cccc(C(C)C)c1; COCOc1[c]ccc(C(C)C)c1 + [H]; 113.7
ethynyl: C#Cc1cccc(OCOC)c1; C#Cc1cc[c]c(OCOC)c1 + [H]; 113.6
benzyl: COCOc1cccc(Cc2ccccc2)c1; COCOc1[c]ccc(Cc2ccccc2)c1 + [H]; 113.8
hydroxy: COCOc1cccc(O)c1; COCOc1[c]ccc(O)c1 + [H]; 114.3
phenyl: COCOc1cccc(-c2ccccc2)c1; COCOc1[c]ccc(-c2ccccc2)c1 + [H]; 113.7
acetoxy: COCOc1cccc(OC(C)=O)c1; COCOc1[c]ccc(OC(C)=O)c1 + [H]; 114.2
nitro: COCOc1cccc([N+](=O)[O-])c1; COCOc1[c]ccc([N+](=O)[O-])c1 + [H]; 114.0

Proton affinity:

substituent: molecule; product; proton affinity (kcal/mol)
4-chlorophenyl: COOCc1ccc(Cl)cc1; CO[OH+]Cc1ccc(Cl)cc1; 187.4
methyl: CCOOC; CC[OH+]OC; 184.9
4-methoxyphenyl: COOCc1ccc(OC)cc1; CO[OH+]Cc1ccc(OC)cc1; 194.2
2-hydroxyethyl: COOCCCO; CO[OH+]CCCO; 204.7
phenyl: COOCc1ccccc1; CO[OH+]Cc1ccccc1; 190.0
hydroxymethyl: COOCCO; CO[OH+]CCO; 191.1
propynyl: CC#CCOOC; CC#CC[OH+]OC; 185.9
methylthio: COOCSC; CO[OH+]CSC; 184.9
dimethylphosphino: COOCP(C)C; CO[OH+]CP(C)C; 188.0
trimethylsilyl: COOC[Si](C)(C)C; CO[OH+]C[Si](C)(C)C; 191.0
isopropenyl: C=C(C)COOC; C=C(C)C[OH+]OC; 187.5
carboxy: COOCC(=O)O; CO[OH+]CC(=O)O; 184.8
4-pyridyl: COOCc1ccncc1; CO[OH+]Cc1ccncc1; 182.7
formyl: COOCC=O; CO[OH+]CC=O; 183.9
4-methylphenyl: COOCc1ccc(C)cc1; CO[OH+]Cc1ccc(C)cc1; 192.3
methoxy: COCOOC; COC[OH+]OC; 185.0
4-cyanophenyl: COOCc1ccc(C#N)cc1; CO[OH+]Cc1ccc(C#N)cc1; 181.7
allyl: C=CCCOOC; C=CCC[OH+]OC; 192.1
chloromethyl: COOCCCl; CO[OH+]CCCl; 184.2
cyclobutyl: COOCC1CCC1; CO[OH+]CC1CCC1; 188.8
benzyl: COOCCc1ccccc1; CO[OH+]CCc1ccccc1; 194.3
vinyl: C=CCOOC; C=CC[OH+]OC; 186.4
tert-butyl: COOCC(C)(C)C; CO[OH+]CC(C)(C)C; 188.9
silyl: COOC[SiH3]; CO[OH+]C[SiH3]; 183.0
bromo: COOCBr; CO[OH+]CBr; 171.1
difluoromethyl: COOCC(F)F; CO[OH+]CC(F)F; 174.3
phenoxy: COOCOc1ccccc1; CO[OH+]COc1ccccc1; 184.0
propargyl: C#CCCOOC; C#CCC[OH+]OC; 188.7
fluoro: COOCF; CO[OH+]CF; 167.3
4-fluorophenyl: COOCc1ccc(F)cc1; CO[OH+]Cc1ccc(F)cc1; 187.8
4-(trifluoromethyl)phenyl: COOCc1ccc(C(F)(F)F)cc1; CO[OH+]Cc1ccc(C(F)(F)F)cc1; 183.9
ethynyl: C#CCOOC; C#CC[OH+]OC; 180.0